**Reaction enthalpies from bond strengths, computed (isolated molecules, 298.15 K, bond dissociation enthalpies in kcal/mol, ±0.5 kcal/mol)**

NCCN=CCC(=O)O + C (methane) → CO (methanol) + NCCN=CCC=O: ΔH 34.5 kcal/mol
  broken: O-C in NCCN=CCC(=O)O 110.4, C-H in C (methane) 104.7
  formed: O-C in CO (methanol) 91.8, C-H in NCCN=CCC=O 88.8

O=C(O)C=NCC1CO1 + N (ammonia) → NCN=CC(=O)O + C1CO1 (ethylene oxide): ΔH 10.8 kcal/mol
  broken: C-C in O=C(O)C=NCC1CO1 81.8, N-H in N (ammonia) 107.2
  formed: C-N in NCN=CC(=O)O 74.3, C-H in C1CO1 (ethylene oxide) 103.9

O=C(O)CC=NCCO + N (ammonia) → NCO + CN=CCC(=O)O: ΔH 7.1 kcal/mol
  broken: C-C in O=C(O)CC=NCCO 77.2, N-H in N (ammonia) 107.2
  formed: C-N in NCO 88.1, C-H in CN=CCC(=O)O 89.2

O=[N+]([O-])CN=CCO + O (water) → O=[N+]([O-])CN=C(O)CO + [H][H] (hydrogen): ΔH 4.6 kcal/mol
  broken: C-H in O=[N+]([O-])CN=CCO 100.7, O-H in O (water) 118.6
  formed: C-O in O=[N+]([O-])CN=C(O)CO 110.6, H-H in [H][H] (hydrogen) 104.1